## Computed electron affinities of radicals (gas phase, 298.15 K, ±0.6 kcal/mol)

radical	anion	electron affinity (kcal/mol)
CN(C)C1[N]C1C1CCC1	CN(C)C1[N-]C1C1CCC1	30.0
C#CCC=C[N]CC=C	C#CCC=C[N-]CC=C	34.1
CCC1CCC(NC(=O)Nc2nc[nH]c2[N]C)OC1	CCC1CCC(NC(=O)Nc2nc[nH]c2[N-]C)OC1	35.6
CCC1CCC(NC(=O)[N]c2nc[nH]c2NC)OC1	CCC1CCC(NC(=O)[N-]c2nc[nH]c2NC)OC1	44.1
[CH2]C(=O)Nc1ccnc(N(C)C)n1	[CH2-]C(=O)Nc1ccnc(N(C)C)n1	51.0
CCC1CCC([N]C(=O)Nc2nc[nH]c2NC)OC1	CCC1CCC([N-]C(=O)Nc2nc[nH]c2NC)OC1	57.2
CC(C)(C)COC(=O)[CH]C#N	CC(C)(C)COC(=O)[CH-]C#N	65.4
CC(=O)[N]c1ccnc(N(C)C)n1	CC(=O)[N-]c1ccnc(N(C)C)n1	71.8
[C]#CCC=CNCC=C	[C-]#CCC=CNCC=C	73.3